Calculated bonds broken and formed (gas phase, 298.15 K, bond dissociation enthalpies in kJ/mol, ±2 kJ/mol):

C=Cc1csc(C=C)n1 + ClCl → C=Cc1csc(Cl)n1 + C=CCl: ΔH -54.4 kJ/mol
  broken: C-C in C=Cc1csc(C=C)n1 488.4, Cl-Cl in ClCl 242.0
  formed: C-Cl in C=Cc1csc(Cl)n1 388.8, C-Cl in C=CCl 396.0

C=Cc1csc(C=O)n1 + [H][H] → C=Cc1cscn1 + C=O: ΔH 7.7 kJ/mol
  broken: C-C in C=Cc1csc(C=O)n1 406.0, H-H in [H][H] 435.4
  formed: C-H in C=Cc1cscn1 465.2, C-H in C=O 368.5

C=Cc1csc(CN)n1 + O → NCc1nc(O)cs1 + C=C: ΔH 54.2 kJ/mol
  broken: C-C in C=Cc1csc(CN)n1 500.5, O-H in O 496.4
  formed: C-O in NCc1nc(O)cs1 480.6, C-H in C=C 462.1